**Bonds broken and formed, computed (isolated molecules, 298.15 K, bond dissociation enthalpies in kcal/mol, ±0.4 kcal/mol)**

O=CCOC=O + ammonia (N) -> formamide (NC=O) + methyl formate (COC=O)
Broken: C-C in O=CCOC=O 80.6, N-H in ammonia (N) 107.2
Formed: C-N in formamide (NC=O) 99.4, C-H in methyl formate (COC=O) 99.7
ΔH = 187.8 - 199.1 = -11.3 kcal/mol

N#Cc1nc(O)cs1 + hydrogen ([H][H]) -> hydrogen cyanide (C#N) + Oc1cscn1
Broken: C-C in N#Cc1nc(O)cs1 128.9, H-H in hydrogen ([H][H]) 104.1
Formed: C-H in hydrogen cyanide (C#N) 126.3, C-H in Oc1cscn1 112.8
ΔH = 233.0 - 239.1 = -6.1 kcal/mol